Conformers of S[C@]12CCC[C@H]1CC[C@@H](CN1CCCCCC1)C2 (calculated, isolated molecules, atoms numbered as in the SMILES, hydrogens last, machine-learned potential, ±0.1 kcal/mol):

conformer: shape, relative energy (kcal/mol)
- 1: H19-S1-C2-C3 177°; C8-C9-C10-N11 -175°; C9-C10-N11-C12 -157°; S1 on C2 axial; C3 on C2 equatorial; C5 on C6 axial; C10 on C9 equatorial, 0.00
- 2: H19-S1-C2-C3 179°; C8-C9-C10-N11 62°; C9-C10-N11-C12 -106°; S1 on C2 axial; C3 on C2 equatorial; C5 on C6 axial; C10 on C9 equatorial, 0.43
- 3: H19-S1-C2-C3 -63°; C8-C9-C10-N11 -57°; C9-C10-N11-C12 171°; S1 on C2 axial; C3 on C2 equatorial; C5 on C6 axial; C10 on C9 equatorial, 1.26
- 4: H19-S1-C2-C3 -68°; C8-C9-C10-N11 174°; C9-C10-N11-C12 72°, 2.14
- 5: H19-S1-C2-C3 55°; C8-C9-C10-N11 62°; C9-C10-N11-C12 108°; S1 on C2 axial; C3 on C2 equatorial; C5 on C6 axial; C10 on C9 equatorial, 2.47